Enthalpies of homolysis (computed, isolated molecules, 298.15 K, ±0.02 eV)

O=C(COC(F)(F)F)OCCl:

| bond | radicals formed | enthalpy of homolysis (eV) |
| --- | --- | --- |
| C-C | O=[C]OCCl + [CH2]OC(F)(F)F | 3.877 |
| C-O | [CH2]C(=O)OCCl + [O]C(F)(F)F | 3.857 |
| C-O | [O]CC(=O)OCCl + F[C](F)F | 4.495 |
| C-F | O=C(CO[C](F)F)OCCl + fluorine atom, [F] | 5.551 |
| C-O | O=[C]COC(F)(F)F + [O]CCl | 4.144 |
| C-O | [O]C(=O)COC(F)(F)F + [CH2]Cl | 3.796 |
| C-Cl | [CH2]OC(=O)COC(F)(F)F + chlorine atom, [Cl] | 3.559 |
| C-H | O=C([CH]OC(F)(F)F)OCCl + hydrogen atom, [H] | 3.991 |
| C-H | O=C(COC(F)(F)F)O[CH]Cl + hydrogen atom, [H] | 4.279 |

O=Cc1nc([N+](=O)[O-])c[nH]1:

| bond | radicals formed | enthalpy of homolysis (eV) |
| --- | --- | --- |
| C-C | formyl radical, [CH]=O + O=[N+]([O-])c1c[nH][c]n1 | 4.570 |
| C-H | O=[C]c1nc([N+](=O)[O-])c[nH]1 + hydrogen atom, [H] | 4.122 |
| C-H | O=Cc1nc([N+](=O)[O-])[c][nH]1 + hydrogen atom, [H] | 5.333 |
| N-H | O=CC1=NC([N+](=O)[O-])=C[N]1 + hydrogen atom, [H] | 4.614 |
| C-N | O=Cc1n[c]c[nH]1 + O=[N+][O-] | 3.221 |

CC(=O)Nc1cocc1N:

| bond | radicals formed | enthalpy of homolysis (eV) |
| --- | --- | --- |
| C-C | methyl radical, [CH3] + Nc1cocc1N[C]=O | 3.880 |
| C-N | acetyl radical, C[C]=O + [NH]c1cocc1N | 3.481 |
| C-N | CC([NH])=O + Nc1[c]coc1 | 5.064 |
| C-N | CC(=O)Nc1[c]coc1 + amino radical, [NH2] | 4.687 |
| C-H | [CH2]C(=O)Nc1cocc1N + hydrogen atom, [H] | 4.237 |
| N-H | CC(=O)[N]c1cocc1N + hydrogen atom, [H] | 3.958 |
| C-H | CC(=O)Nc1[c]occ1N + hydrogen atom, [H] | 5.198 |
| C-H | CC(=O)Nc1co[c]c1N + hydrogen atom, [H] | 5.129 |
| N-H | CC(=O)Nc1cocc1[NH] + hydrogen atom, [H] | 3.631 |

CC(C)CC(O)CC1CC1:

| bond | radicals formed | enthalpy of homolysis (eV) |
| --- | --- | --- |
| C-C | methyl radical, [CH3] + C[CH]CC(O)CC1CC1 | 3.849 |
| C-C | isopropyl radical, C[CH]C + [CH2]C(O)CC1CC1 | 3.843 |
| C-C | [CH2]C(C)C + O[CH]CC1CC1 | 3.747 |
| C-O | CC(C)C[CH]CC1CC1 + hydroxyl radical, [OH] | 4.174 |
| C-C | CC(C)C[CH]O + [CH2]C1CC1 | 3.658 |
| C-C | [CH2]C(O)CC(C)C + [CH]1CC1 | 4.324 |
| C-H | [CH2]C(C)CC(O)CC1CC1 + hydrogen atom, [H] | 4.409 |
| C-H | C[C](C)CC(O)CC1CC1 + hydrogen atom, [H] | 4.244 |
| C-H | CC(C)[CH]C(O)CC1CC1 + hydrogen atom, [H] | 4.349 |
| C-H | CC(C)C[C](O)CC1CC1 + hydrogen atom, [H] | 4.049 |
| O-H | CC(C)CC([O])CC1CC1 + hydrogen atom, [H] | 4.627 |
| C-H | CC(C)CC(O)[CH]C1CC1 + hydrogen atom, [H] | 4.269 |
| C-H | CC(C)CC(O)C[C]1CC1 + hydrogen atom, [H] | 4.597 |
| C-H | CC(C)CC(O)CC1[CH]C1 + hydrogen atom, [H] | 4.713 |